Enthalpies of isomers, computed (isolated molecules, 298.15 K, ±0.2 kcal/mol)

C11H16N2S

isomer,ΔH relative to the lowest isomer listed (kcal/mol)
C[C@H]1CC[C@@](C)(/C=C\c2cscn2)N1,4.6
C[C@H]1CC[C@](C)(/C=C\c2cscn2)N1,4.0
C[C@H]1CC[C@](C)(/C=C/c2cscn2)N1,0.1
C[C@H]1CC[C@@](C)(/C=C/c2cscn2)N1,0.0

C12H23N

isomer,ΔH relative to the lowest isomer listed (kcal/mol)
C1CCC[C@@H]2CCNCC[C@@H]2CC1,2.0
C1CCC[C@H]2CCNCC[C@@H]2CC1,0.0

C9H13FO3

isomer,ΔH relative to the lowest isomer listed (kcal/mol)
C=C[C@H](CF)OC/C=C\CC(=O)O,1.2
C=C[C@H](CF)OC/C=C/CC(=O)O,0.0

C7H7BrOS

isomer,ΔH relative to the lowest isomer listed (kcal/mol)
O[C@H](Br)/C=C\c1cccs1,1.6
O[C@H](Br)/C=C/c1cccs1,0.0